**Electron affinities of radicals (computed, isolated molecules, 298.15 K, ±0.5 kcal/mol)**

| radical | anion | electron affinity (kcal/mol) |
| --- | --- | --- |
| [NH]NCSC1CCCO1 | [NH-]NCSC1CCCO1 | 9.1 |
| [O]c1ncc(Br)cn1 | [O-]c1ncc(Br)cn1 | 79.8 |